**Electron affinities of radicals, calculated (isolated molecules, 298.15 K, ±0.5 kcal/mol)**

radical: anion; electron affinity (kcal/mol)
CSN1CCC([S])C1: CSN1CCC([S-])C1; 56.5
[CH2]C(=O)Nc1cccc(C(=O)NCN(C)C)c1: [CH2-]C(=O)Nc1cccc(C(=O)NCN(C)C)c1; 51.4
CC(=O)[N]c1cccc(C(=O)NCN(C)C)c1: CC(=O)[N-]c1cccc(C(=O)NCN(C)C)c1; 69.6
CC(=O)Nc1cccc(C(=O)[N]CN(C)C)c1: CC(=O)Nc1cccc(C(=O)[N-]CN(C)C)c1; 71.8
O=C([N]C[N+](=O)[O-])NCBr: O=C([N-]C[N+](=O)[O-])NCBr; 89.2
[NH]C(=O)CC(=O)C=CCF: [NH-]C(=O)CC(=O)C=CCF; 76.9
NC(=O)[CH]C(=O)C=CCF: NC(=O)[CH-]C(=O)C=CCF; 72.3